Calculated heats of reaction (gas phase, 298.15 K, machine-learned potential, ±3 kJ/mol):

reaction,type,ΔH (kJ/mol)
C1CC2CONC2N1 + chlorine (ClCl) -> ClC12CCNC1NOC2 + hydrogen chloride (Cl),chlorination of a saturated carbon,-119.1
C1CC2CONC2N1 + chlorine (ClCl) -> ClC12NCCC1CON2 + hydrogen chloride (Cl),chlorination of a saturated carbon,-131.6